Geometry and vibrations (computed, gas phase, Å, at the energy minimum):

CC(=O)c1ccc([S@](C)=O)s1, C7H8O2S2

19
CC(=O)c1ccc([S@](C)=O)s1
C 0.24 -3.31 1.50
C -0.57 -2.04 1.55
O -1.62 -1.96 2.17
C -0.05 -0.88 0.81
C 1.09 -0.76 0.06
C 1.24 0.53 -0.50
C 0.20 1.35 -0.17
S 0.13 3.07 -0.64
C -1.33 2.93 -1.68
O 1.28 3.27 -1.55
S -0.96 0.59 0.84
H 0.36 -3.64 0.47
H -0.27 -4.08 2.07
H 1.23 -3.14 1.91
H 1.79 -1.56 -0.08
H 2.06 0.87 -1.12
H -2.18 2.62 -1.06
H -1.13 2.21 -2.46
H -1.51 3.92 -2.10

Frequencies (harmonic, cm-1): 41, 66, 85, 110, 122, 173, 198, 238, 252, 309, 345, 381, 423, 486, 526, 576, 611, 614, 684, 702, 760, 834, 921, 938, 950, 974, 1014, 1047, 1057, 1092, 1125, 1236, 1300, 1331, 1343, 1397, 1450, 1467, 1469, 1478, 1486, 1564, 1732, 3042, 3049, 3122, 3151, 3161, 3168, 3217, 3235
Zero-point energy: 85.8 kcal/mol
Entropy at 298.15 K (vibrations below 60 cm^-1 counted as 60): 455.1 J/(mol K)
Rotational constants (GHz): 2.370, 0.446, 0.393

c1ccc(CNc2cncc3sncc23)cc1, C13H11N3S

28
c1ccc(CNc2cncc3sncc23)cc1
C 1.69 -4.21 0.09
C 1.58 -3.55 1.31
C 1.45 -2.16 1.34
C 1.42 -1.43 0.15
C 1.24 0.06 0.18
N -0.12 0.39 -0.22
C -0.58 1.69 -0.11
C 0.27 2.78 0.08
N -0.15 4.06 0.15
C -1.43 4.34 0.03
C -2.37 3.31 -0.17
S -4.08 3.36 -0.36
N -4.24 1.72 -0.55
C -3.08 1.13 -0.47
C -1.95 1.98 -0.25
C 1.52 -2.11 -1.07
C 1.66 -3.49 -1.09
H 1.79 -5.29 0.07
H 1.61 -4.10 2.24
H 1.37 -1.64 2.28
H 1.93 0.53 -0.52
H 1.47 0.45 1.18
H -0.79 -0.32 0.04
H 1.33 2.63 0.19
H -1.73 5.38 0.10
H -3.04 0.05 -0.59
H 1.50 -1.54 -1.99
H 1.74 -4.00 -2.04

Frequencies (harmonic, cm-1): 12, 33, 50, 85, 148, 158, 200, 216, 271, 297, 351, 396, 410, 447, 501, 502, 517, 578, 587, 590, 601, 629, 703, 715, 719, 758, 767, 771, 854, 861, 864, 888, 897, 914, 933, 970, 990, 1001, 1009, 1020, 1050, 1105, 1118, 1164, 1174, 1198, 1206, 1235, 1238, 1245, 1300, 1335, 1341, 1349, 1361, 1382, 1435, 1464, 1477, 1489, 1523, 1528, 1536, 1606, 1621, 1635, 1656, 2998, 3059, 3174, 3178, 3184, 3189, 3191, 3198, 3199, 3210, 3594
Zero-point energy: 136.0 kcal/mol
Entropy at 298.15 K (vibrations below 60 cm^-1 counted as 60): 491.0 J/(mol K)
Rotational constants (GHz): 1.051, 0.189, 0.170

CCc1nnsn1, C3H5N3S

12
CCc1nnsn1
C 0.59 1.09 1.10
C -0.02 0.91 -0.29
C -0.35 -0.52 -0.55
N 0.61 -1.38 -1.03
N 0.16 -2.58 -1.16
S -1.42 -2.61 -0.69
N -1.54 -1.04 -0.31
H 1.50 0.50 1.20
H 0.83 2.13 1.28
H -0.12 0.77 1.87
H -0.93 1.49 -0.38
H 0.68 1.24 -1.05

Frequencies (harmonic, cm-1): 24, 142, 221, 356, 365, 557, 591, 658, 764, 787, 828, 873, 974, 1023, 1072, 1097, 1212, 1284, 1333, 1377, 1415, 1486, 1499, 1508, 1526, 3048, 3076, 3119, 3132, 3140
Zero-point energy: 55.0 kcal/mol
Entropy at 298.15 K (vibrations below 60 cm^-1 counted as 60): 342.5 J/(mol K)
Rotational constants (GHz): 5.964, 1.562, 1.369

C=C[C@H]1CO[C@H](C(C)(C)C)C1, C10H18O

29
C=C[C@H]1CO[C@H](C(C)(C)C)C1
C 3.21 2.50 -0.94
C 2.83 1.45 -0.21
C 1.59 0.66 -0.45
C 1.83 -0.83 -0.71
O 0.57 -1.44 -0.50
C -0.09 -0.77 0.58
C -1.58 -0.67 0.28
C -2.30 -0.09 1.50
C -2.12 -2.08 0.03
C -1.85 0.19 -0.95
C 0.66 0.57 0.76
H 4.12 3.04 -0.72
H 2.62 2.84 -1.78
H 3.44 1.13 0.62
H 1.05 1.07 -1.31
H 2.15 -1.05 -1.73
H 2.57 -1.22 -0.01
H 0.03 -1.38 1.49
H -3.37 -0.07 1.33
H -1.97 0.93 1.71
H -2.11 -0.69 2.39
H -1.94 -2.73 0.89
H -3.19 -2.05 -0.16
H -1.63 -2.53 -0.84
H -1.34 -0.21 -1.82
H -2.91 0.23 -1.16
H -1.51 1.22 -0.80
H -0.01 1.43 0.82
H 1.25 0.56 1.68

Frequencies (harmonic, cm-1): 40, 70, 109, 148, 204, 217, 253, 264, 280, 286, 312, 332, 358, 382, 436, 480, 512, 597, 671, 714, 748, 862, 900, 931, 937, 951, 953, 963, 982, 991, 1020, 1024, 1037, 1071, 1086, 1109, 1124, 1165, 1207, 1248, 1260, 1273, 1285, 1310, 1311, 1323, 1341, 1345, 1387, 1393, 1401, 1404, 1429, 1468, 1484, 1492, 1496, 1498, 1512, 1514, 1523, 1529, 1694, 2977, 2989, 3026, 3028, 3033, 3053, 3062, 3097, 3100, 3102, 3107, 3113, 3118, 3123, 3130, 3132, 3147, 3238
Zero-point energy: 164.7 kcal/mol
Entropy at 298.15 K (vibrations below 60 cm^-1 counted as 60): 446.9 J/(mol K)
Rotational constants (GHz): 2.236, 0.631, 0.581

C=C[C@H]1CO[C@@H](C(C)(C)C)C1, C10H18O

29
C=C[C@H]1CO[C@@H](C(C)(C)C)C1
C 0.18 0.66 -4.32
C -0.06 0.01 -3.17
C -0.23 0.67 -1.85
C -1.58 0.38 -1.20
O -1.41 0.65 0.19
C -0.01 0.60 0.52
C 0.20 -0.27 1.77
C 1.68 -0.27 2.11
C -0.30 -1.69 1.54
C -0.59 0.36 2.92
C 0.70 0.17 -0.75
H 0.29 0.13 -5.25
H 0.26 1.74 -4.34
H -0.14 -1.07 -3.18
H -0.12 1.75 -1.96
H -2.39 1.01 -1.58
H -1.85 -0.67 -1.35
H 0.30 1.62 0.78
H 2.27 -0.74 1.32
H 1.86 -0.83 3.03
H 2.06 0.74 2.25
H -1.34 -1.69 1.22
H -0.24 -2.26 2.47
H 0.30 -2.22 0.80
H -0.43 -0.21 3.84
H -0.26 1.38 3.10
H -1.65 0.37 2.70
H 1.71 0.59 -0.83
H 0.78 -0.92 -0.81

Frequencies (harmonic, cm-1): 36, 69, 75, 130, 206, 219, 252, 264, 275, 284, 307, 335, 355, 378, 438, 476, 533, 573, 657, 676, 777, 865, 905, 926, 937, 951, 953, 962, 981, 991, 1020, 1021, 1038, 1062, 1093, 1105, 1137, 1172, 1208, 1242, 1262, 1270, 1275, 1308, 1309, 1324, 1345, 1359, 1394, 1395, 1401, 1404, 1429, 1469, 1485, 1492, 1495, 1497, 1512, 1513, 1526, 1530, 1695, 2983, 2988, 3024, 3028, 3034, 3045, 3057, 3096, 3100, 3100, 3103, 3108, 3118, 3122, 3125, 3132, 3147, 3238
Zero-point energy: 164.6 kcal/mol
Entropy at 298.15 K (vibrations below 60 cm^-1 counted as 60): 451.8 J/(mol K)
Rotational constants (GHz): 2.398, 0.600, 0.556

CP(C)c1cccc(-c2ccc([N+](=O)[O-])cc2)c1, C14H14NO2P

32
CP(C)c1cccc(-c2ccc([N+](=O)[O-])cc2)c1
C -1.21 3.41 2.88
P -1.55 1.61 2.72
C -3.39 1.67 2.63
C -1.15 1.35 0.95
C -1.66 2.14 -0.08
C -1.32 1.89 -1.40
C -0.46 0.84 -1.71
C 0.06 0.03 -0.70
C 0.97 -1.09 -1.02
C 0.88 -2.30 -0.32
C 1.72 -3.36 -0.62
C 2.67 -3.19 -1.62
N 3.57 -4.31 -1.93
O 4.41 -4.13 -2.80
O 3.43 -5.35 -1.30
C 2.80 -2.01 -2.32
C 1.94 -0.96 -2.02
C -0.29 0.30 0.63
H -1.74 4.01 2.14
H -0.14 3.58 2.78
H -1.51 3.73 3.88
H -3.77 0.68 2.40
H -3.77 1.96 3.61
H -3.74 2.38 1.89
H -2.33 2.96 0.14
H -1.72 2.50 -2.20
H -0.21 0.63 -2.74
H 0.12 -2.42 0.44
H 1.66 -4.30 -0.10
H 3.55 -1.92 -3.09
H 2.04 -0.02 -2.55
H 0.12 -0.30 1.43

Frequencies (harmonic, cm-1): 23, 37, 47, 64, 76, 113, 140, 182, 194, 198, 213, 244, 260, 266, 308, 328, 406, 409, 420, 454, 472, 505, 537, 587, 640, 659, 685, 705, 713, 715, 724, 767, 805, 808, 828, 852, 869, 877, 886, 916, 932, 940, 968, 988, 998, 999, 1014, 1032, 1056, 1111, 1123, 1134, 1137, 1191, 1201, 1284, 1311, 1317, 1322, 1329, 1336, 1350, 1385, 1413, 1453, 1465, 1467, 1477, 1479, 1509, 1539, 1581, 1617, 1637, 1649, 1651, 3029, 3032, 3117, 3117, 3130, 3130, 3171, 3173, 3184, 3196, 3197, 3200, 3235, 3237
Zero-point energy: 156.5 kcal/mol
Entropy at 298.15 K (vibrations below 60 cm^-1 counted as 60): 552.3 J/(mol K)
Rotational constants (GHz): 1.074, 0.141, 0.131